# Conformers, calculated (isolated molecules, atoms numbered as in the SMILES, hydrogens last, from a machine-learned potential, ±0.4 kJ/mol)

## C=C(CO/C=C/C#N)[Si](C)(C)C

| conformer | shape | relative energy (kJ/mol) |
| --- | --- | --- |
| 1 | C1-C2-C3-O4 141°; C2-C3-O4-C5 -75°; C3-O4-C5-C6 2°; C1-C2-Si9-C10 11° | 0.00 |
| 2 | C1-C2-C3-O4 132°; C2-C3-O4-C5 177°; C3-O4-C5-C6 0°; C1-C2-Si9-C10 18° | 0.58 |
| 3 | C1-C2-C3-O4 -12°; C2-C3-O4-C5 -79°; C3-O4-C5-C6 5°; C1-C2-Si9-C10 -130° | 2.43 |
| 4 | C1-C2-C3-O4 -9°; C2-C3-O4-C5 -80°; C3-O4-C5-C6 5°; C1-C2-Si9-C10 -128° | 2.46 |

## C=C(CO/C=C\C#N)[Si](C)(C)C

| conformer | shape | relative energy (kJ/mol) |
| --- | --- | --- |
| 1 | C1-C2-C3-O4 -129°; C2-C3-O4-C5 73°; C3-O4-C5-C6 -173°; C1-C2-Si9-C10 -136° | 0.00 |
| 2 | C1-C2-C3-O4 -8°; C2-C3-O4-C5 -78°; C3-O4-C5-C6 0°; C1-C2-Si9-C10 164° | 2.31 |
| 3 | C1-C2-C3-O4 -5°; C2-C3-O4-C5 -80°; C3-O4-C5-C6 172°; C1-C2-Si9-C10 -125° | 5.32 |

## CN(Cc1cccnn1)[C@H]1CCC[C@H](NN)C1

| conformer | shape | relative energy (kJ/mol) |
| --- | --- | --- |
| 1 | C1-N2-C3-C4 178°; N2-C3-C4-C5 -64°; C1-N2-C10-C11 -62°; C13-C14-N15-N16 73°; C14-N15-N16-H35 31°; N2 on C10 equatorial; N15 on C14 axial | 0.00 |
| 2 | C1-N2-C3-C4 -145°; N2-C3-C4-C5 36°; C1-N2-C10-C11 59°; C13-C14-N15-N16 72°; C14-N15-N16-H35 -157°; N2 on C10 equatorial; N15 on C14 axial | 9.62 |
| 3 | C1-N2-C3-C4 63°; N2-C3-C4-C5 87°; C1-N2-C10-C11 55°; C13-C14-N15-N16 -57°; C14-N15-N16-H35 -153°; N2 on C10 axial; N15 on C14 equatorial | 13.87 |
| 4 | C1-N2-C3-C4 -144°; N2-C3-C4-C5 35°; C1-N2-C10-C11 57°; C13-C14-N15-N16 174°; C14-N15-N16-H35 -155°; N2 on C10 equatorial; N15 on C14 axial | 16.26 |
| 5 | C1-N2-C3-C4 -143°; N2-C3-C4-C5 -139°; C1-N2-C10-C11 50°; C13-C14-N15-N16 167°; C14-N15-N16-H35 161°; N2 on C10 axial; N15 on C14 equatorial | 16.41 |

## C#C[SiH2]CC(C)(C)C

| conformer | shape | relative energy (kJ/mol) |
| --- | --- | --- |
| 1 | C2-Si3-C4-C5 -180°; Si3-C4-C5-C6 -61° | 0.00 |
| 2 | C2-Si3-C4-C5 72°; Si3-C4-C5-C6 -60° | 0.65 |